**Computed bond dissociation enthalpies of CC(=O)c1c[nH]c(C(N)=O)n1 (isolated molecules, 298.15 K, ±0.5 kcal/mol)**

bond	radicals formed	bond dissociation enthalpy (kcal/mol)
C-C	methyl radical ([CH3]) + NC(=O)c1nc([C]=O)c[nH]1	87.8
C-H	[CH2]C(=O)c1c[nH]c(C(N)=O)n1 + hydrogen atom ([H])	95.9
N-H	CC(=O)C1=C[N]C(C(N)=O)=N1 + hydrogen atom ([H])	103.8
C-C	acetyl radical (C[C]=O) + NC(=O)c1n[c]c[nH]1	105.2
C-N	CC(=O)c1c[nH]c([C]=O)n1 + amino radical ([NH2])	105.9
C-C	CC(=O)c1c[nH][c]n1 + N[C]=O	111.2
N-H	CC(=O)c1c[nH]c(C([NH])=O)n1 + hydrogen atom ([H])	116.6
C-H	CC(=O)c1[c][nH]c(C(N)=O)n1 + hydrogen atom ([H])	122.1